Computed vibrations (isolated molecules, harmonic)

O=C([C@@H]1CC[C@@H]2CSC[C@@H]21)N(CCO)c1ccncn1, C14H19N3O2S

Frequencies (harmonic, cm-1): 25, 34, 48, 60, 82, 90, 97, 123, 137, 156, 175, 216, 241, 267, 284, 321, 325, 356, 387, 397, 433, 447, 462, 547, 584, 585, 598, 643, 678, 706, 727, 742, 761, 797, 799, 829, 852, 872, 876, 880, 907, 947, 953, 980, 987, 995, 1007, 1008, 1024, 1039, 1074, 1076, 1094, 1107, 1108, 1120, 1125, 1133, 1169, 1192, 1216, 1223, 1228, 1236, 1248, 1257, 1264, 1279, 1289, 1302, 1311, 1322, 1329, 1334, 1350, 1368, 1381, 1382, 1403, 1412, 1431, 1458, 1477, 1495, 1501, 1508, 1514, 1524, 1527, 1602, 1623, 1725, 3028, 3037, 3047, 3051, 3065, 3071, 3074, 3076, 3093, 3103, 3114, 3115, 3116, 3134, 3135, 3182, 3187, 3231, 3857
Zero-point energy: 855 kJ/mol
Entropy at 298.15 K (vibrations below 60 cm^-1 counted as 60): 580.8 J/(mol K)
Rotational constants (GHz): 0.406, 0.259, 0.233

O=C([C@@H]1CC[C@@H]2CSC[C@H]21)N(CCO)c1ccncn1, C14H19N3O2S

Frequencies (harmonic, cm-1): 9, 37, 43, 65, 76, 91, 108, 125, 148, 155, 172, 212, 247, 271, 323, 344, 362, 383, 388, 416, 428, 435, 506, 516, 571, 574, 587, 640, 674, 701, 714, 723, 755, 762, 799, 833, 855, 859, 875, 902, 928, 940, 964, 982, 984, 1008, 1016, 1021, 1028, 1059, 1075, 1089, 1093, 1101, 1122, 1132, 1134, 1138, 1162, 1196, 1199, 1220, 1233, 1237, 1244, 1265, 1278, 1285, 1295, 1313, 1322, 1329, 1346, 1358, 1372, 1385, 1391, 1399, 1408, 1432, 1432, 1472, 1479, 1488, 1497, 1503, 1510, 1511, 1531, 1598, 1629, 1737, 3001, 3016, 3031, 3050, 3052, 3056, 3060, 3082, 3092, 3105, 3110, 3124, 3126, 3128, 3145, 3184, 3195, 3216, 3700
Zero-point energy: 855 kJ/mol
Entropy at 298.15 K (vibrations below 60 cm^-1 counted as 60): 577.4 J/(mol K)
Rotational constants (GHz): 0.440, 0.220, 0.209

O=C([C@@H]1CC[C@H]2CSC[C@@H]21)N(CCO)c1ccncn1, C14H19N3O2S

Frequencies (harmonic, cm-1): 25, 31, 38, 51, 80, 104, 108, 129, 145, 155, 176, 244, 260, 280, 314, 339, 367, 378, 385, 416, 428, 505, 522, 560, 572, 582, 601, 633, 670, 688, 718, 725, 739, 795, 807, 819, 847, 860, 875, 896, 904, 943, 958, 972, 982, 999, 1015, 1022, 1040, 1055, 1076, 1093, 1101, 1108, 1130, 1132, 1139, 1155, 1160, 1196, 1199, 1220, 1224, 1244, 1245, 1259, 1284, 1289, 1296, 1301, 1326, 1342, 1348, 1352, 1373, 1378, 1390, 1395, 1401, 1424, 1437, 1486, 1491, 1496, 1500, 1506, 1509, 1511, 1520, 1605, 1626, 1736, 2996, 3012, 3034, 3045, 3055, 3056, 3060, 3077, 3089, 3108, 3116, 3126, 3127, 3136, 3143, 3187, 3194, 3267, 3608
Zero-point energy: 857 kJ/mol
Entropy at 298.15 K (vibrations below 60 cm^-1 counted as 60): 574.0 J/(mol K)
Rotational constants (GHz): 0.518, 0.195, 0.175

O=C([C@@H]1CCC[C@@H](/C=C/C2CC2)N1)[C@@H]1CC[C@@H]2CCSC[C@@H]21, C19H29NOS

Frequencies (harmonic, cm-1): 14, 22, 29, 46, 56, 81, 99, 133, 139, 154, 173, 186, 195, 210, 235, 240, 274, 292, 313, 327, 359, 389, 392, 414, 436, 453, 497, 512, 525, 553, 567, 613, 676, 696, 724, 752, 767, 772, 784, 800, 819, 830, 833, 836, 848, 864, 871, 892, 906, 923, 926, 939, 942, 967, 973, 1005, 1011, 1019, 1020, 1034, 1042, 1049, 1051, 1062, 1072, 1080, 1093, 1096, 1115, 1125, 1135, 1136, 1141, 1153, 1156, 1180, 1187, 1202, 1203, 1230, 1233, 1241, 1243, 1257, 1264, 1275, 1293, 1302, 1312, 1317, 1328, 1332, 1338, 1342, 1351, 1357, 1363, 1368, 1376, 1380, 1384, 1394, 1404, 1411, 1420, 1471, 1477, 1480, 1492, 1493, 1494, 1500, 1503, 1504, 1511, 1515, 1718, 1755, 3014, 3021, 3025, 3026, 3034, 3036, 3040, 3041, 3044, 3053, 3054, 3061, 3065, 3069, 3080, 3089, 3090, 3092, 3108, 3109, 3132, 3140, 3142, 3150, 3153, 3156, 3231, 3245, 3517
Zero-point energy: 1191 kJ/mol
Entropy at 298.15 K (vibrations below 60 cm^-1 counted as 60): 628.2 J/(mol K)
Rotational constants (GHz): 0.549, 0.116, 0.107

O=C([C@@H]1CCC[C@@H](NO)C1)[C@@H]1CCC[C@H](C(F)(F)F)C1, C14H22F3NO2

Frequencies (harmonic, cm-1): 28, 36, 46, 64, 86, 110, 111, 127, 156, 192, 214, 226, 236, 253, 284, 302, 311, 322, 352, 359, 382, 404, 448, 461, 471, 474, 496, 517, 565, 572, 597, 666, 699, 770, 801, 806, 823, 852, 875, 876, 885, 898, 916, 919, 938, 952, 965, 984, 1009, 1028, 1058, 1065, 1080, 1088, 1100, 1115, 1122, 1133, 1138, 1144, 1166, 1173, 1187, 1207, 1234, 1246, 1253, 1285, 1290, 1294, 1302, 1308, 1322, 1334, 1336, 1341, 1354, 1363, 1369, 1378, 1382, 1384, 1389, 1394, 1400, 1410, 1416, 1430, 1481, 1488, 1491, 1495, 1497, 1499, 1504, 1510, 1516, 1758, 3004, 3004, 3018, 3022, 3024, 3029, 3035, 3035, 3041, 3044, 3051, 3052, 3083, 3090, 3090, 3094, 3101, 3103, 3104, 3105, 3448, 3838
Zero-point energy: 942 kJ/mol
Entropy at 298.15 K (vibrations below 60 cm^-1 counted as 60): 588.9 J/(mol K)
Rotational constants (GHz): 0.677, 0.157, 0.138

O=C([C@@H]1CCC[C@@H](NO)C1)[C@H]1CCC[C@@H](C(F)(F)F)C1, C14H22F3NO2

Frequencies (harmonic, cm-1): 21, 27, 38, 57, 81, 90, 102, 124, 155, 159, 188, 215, 227, 257, 276, 293, 314, 319, 326, 352, 375, 412, 425, 440, 475, 504, 525, 554, 581, 582, 640, 680, 695, 747, 791, 798, 825, 839, 867, 883, 899, 905, 915, 920, 927, 945, 970, 999, 1019, 1026, 1038, 1064, 1075, 1087, 1096, 1108, 1117, 1123, 1138, 1153, 1158, 1176, 1197, 1204, 1227, 1234, 1250, 1262, 1295, 1298, 1301, 1313, 1317, 1328, 1342, 1352, 1355, 1359, 1368, 1371, 1373, 1390, 1395, 1396, 1402, 1411, 1424, 1433, 1479, 1486, 1495, 1497, 1499, 1503, 1508, 1509, 1522, 1759, 3002, 3028, 3029, 3032, 3039, 3040, 3043, 3046, 3047, 3050, 3057, 3065, 3070, 3076, 3082, 3089, 3093, 3094, 3109, 3116, 3467, 3839
Zero-point energy: 942 kJ/mol
Entropy at 298.15 K (vibrations below 60 cm^-1 counted as 60): 596.3 J/(mol K)
Rotational constants (GHz): 0.682, 0.142, 0.132